# Acidities, computed (isolated molecules, 298.15 K, ±0.03 eV)

## N#CCOC(=O)OCB(O)O

ion formed: atom; deprotonation enthalpy (eV)
- N#CCOC(=O)OCB([O-])O: O; 15.120
- N#C[CH-]OC(=O)OCB(O)O: C; 15.599

## N#CCOC(=O)OCc1ccncc1

- N#C[CH-]OC(=O)OCc1ccncc1: C; 15.611

## NC(=O)COC(=O)OCc1ccc(F)cc1

- [NH-]C(=O)COC(=O)OCc1ccc(F)cc1: N; 15.073
- NC(=O)[CH-]OC(=O)OCc1ccc(F)cc1: C; 15.944